Binding of pairs of molecules (calculated, gas phase, best geometry found, against the relaxed molecules far apart, machine-learned potential, ±0.1 kcal/mol)

pair: interaction energy (kcal/mol)
OC/C=C/CCl with acetonitrile (CC#N): -7.8
ClN1CCCO1 with toluene (Cc1ccccc1): -4.9
C[S@@](=O)[C@@H](O)S with chloroform (ClC(Cl)Cl): -6.3
guanidinium (NC(N)=[NH2+]) with butane (CCCC): -7.1
C/C(C#N)=C/F with hydrogen fluoride (F): -8.5
C1=CNCC1 with N-methylacetamide (CNC(C)=O): -6.2